Bond strengths (computed, gas phase, 298.15 K, from a machine-learned potential, ±2 kJ/mol)

N#Cc1ccc(C2=CC(=O)C=CC2=O)cc1:

bond	radicals formed	bond dissociation enthalpy (kJ/mol)
C-C	[C]#N + O=C1C=CC(=O)C(c2cc[c]cc2)=C1	557.6
C-C	N#Cc1cc[c]cc1 + O=C1[C]=CC(=O)C=C1	492.2
C-H	N#Cc1[c]cc(C2=CC(=O)C=CC2=O)cc1 + [H] (hydrogen atom)	480.1
C-H	N#Cc1c[c]c(C2=CC(=O)C=CC2=O)cc1 + [H] (hydrogen atom)	474.4
C-H	N#Cc1ccc(C2=CC(=O)[C]=CC2=O)cc1 + [H] (hydrogen atom)	474.2
C-H	N#Cc1ccc(C2=CC(=O)C=[C]C2=O)cc1 + [H] (hydrogen atom)	473.8
C-H	N#Cc1ccc(C2=[C]C(=O)C=CC2=O)cc1 + [H] (hydrogen atom)	472.9

O=[N+]([O-])CC(F)Br:

bond	radicals formed	bond dissociation enthalpy (kJ/mol)
C-F	O=[N+]([O-])C[CH]Br + [F] (fluorine atom)	457.7
C-H	O=[N+]([O-])C[C](F)Br + [H] (hydrogen atom)	417.1
C-H	O=[N+]([O-])[CH]C(F)Br + [H] (hydrogen atom)	413.8
C-C	[CH2][N+](=O)[O-] + F[CH]Br	372.3
C-Br	O=[N+]([O-])C[CH]F + [Br] (bromine atom)	285.1
C-N	O=[N+][O-] + [CH2]C(F)Br	235.4

CCCN(C)C:

bond	radicals formed	bond dissociation enthalpy (kJ/mol)
C-H	[CH2]CCN(C)C + [H] (hydrogen atom)	423.5
C-H	C[CH]CN(C)C + [H] (hydrogen atom)	411.2
C-H	[CH2]N(C)CCC + [H] (hydrogen atom)	387.7
C-H	CC[CH]N(C)C + [H] (hydrogen atom)	385.9
C-C	[CH3] (methyl radical) + [CH2]CN(C)C	372.6
C-C	[CH2]C (ethyl radical) + [CH2]N(C)C	335.7
C-N	[CH2]CC + C[N]C	330.5
C-N	CCC[N]C + [CH3] (methyl radical)	324.9

[N-]=[N+]=NC1CCCCC1:

bond	radicals formed	bond dissociation enthalpy (kJ/mol)
C-H	[N-]=[N+]=NC1[CH]CCCC1 + [H] (hydrogen atom)	418.3
C-H	[N-]=[N+]=NC1CC[CH]CC1 + [H] (hydrogen atom)	415.1
C-H	[N-]=[N+]=NC1C[CH]CCC1 + [H] (hydrogen atom)	413.8
C-H	[N-]=[N+]=N[C]1CCCCC1 + [H] (hydrogen atom)	378.7
C-N	[N]=[N+]=[N-] + [CH]1CCCCC1	309.3

COc1nc(OC(C)=O)c[nH]1:

bond	radicals formed	bond dissociation enthalpy (kJ/mol)
C-H	COc1nc(OC(C)=O)[c][nH]1 + [H] (hydrogen atom)	507.9
C-O	C[O] (methoxy radical) + CC(=O)Oc1c[nH][c]n1	462.1
C-O	COc1n[c]c[nH]1 + CC([O])=O	442.6
C-H	[CH2]Oc1nc(OC(C)=O)c[nH]1 + [H] (hydrogen atom)	415.4
C-H	[CH2]C(=O)Oc1c[nH]c(OC)n1 + [H] (hydrogen atom)	409.7
C-C	COc1nc(O[C]=O)c[nH]1 + [CH3] (methyl radical)	397.8
N-H	COC1=NC(OC(C)=O)=C[N]1 + [H] (hydrogen atom)	353.0
C-O	COc1nc([O])c[nH]1 + C[C]=O (acetyl radical)	275.5
C-O	[CH3] (methyl radical) + CC(=O)Oc1c[nH]c([O])n1	224.5